# Bond lengths and angles, calculated (gas phase, atoms numbered as in the SMILES, hydrogens last)

## C=CCC[P@@H][S@](C)=O

bond: length (Å)
C1=C2: 1.331
C2-C3: 1.497
C3-C4: 1.530
C4-P5: 1.845
P5-S6: 2.180
S6-C7: 1.803
S6=O8: 1.487
C1-H9: 1.082
C1-H10: 1.080
C2-H11: 1.085
C3-H12: 1.092
C3-H13: 1.093
C4-H14: 1.091
C4-H15: 1.092
P5-H16: 1.416
C7-H17: 1.087
C7-H18: 1.089
C7-H19: 1.088

angle: value (degrees)
C1-C2-C3: 124.3
C2-C3-C4: 111.4
C3-C4-P5: 111.8
C4-P5-S6: 95.1
P5-S6-C7: 94.5
P5-S6-O8: 109.3
C7-S6-O8: 107.1

## C=CCC[P@@H]c1ccc(C)cc1

bond: length (Å)
C1=C2: 1.332
C2-C3: 1.496
C3-C4: 1.531
C4-P5: 1.854
P5-C6: 1.824
C6:C7: 1.396
C7:C8: 1.391
C8:C9: 1.393
C9-C10: 1.502
C9:C11: 1.395
C11:C12: 1.389
C12:C6: 1.398
C1-H13: 1.082
C1-H14: 1.081
C2-H15: 1.086
C3-H16: 1.091
C3-H17: 1.094
C4-H18: 1.092
C4-H19: 1.093
P5-H20: 1.412
C7-H21: 1.082
C8-H22: 1.083
C10-H23: 1.091
C10-H24: 1.089
C10-H25: 1.088
C11-H26: 1.083
C12-H27: 1.083

angle: value (degrees)
C1-C2-C3: 124.7
C2-C3-C4: 113.0
C3-C4-P5: 117.5
C4-P5-C6: 100.2
P5-C6-C7: 123.2
P5-C6-C12: 118.7
C7-C6-C12: 118.1
C6-C7-C8: 120.8
C7-C8-C9: 121.1
C8-C9-C10: 121.1
C8-C9-C11: 118.1
C10-C9-C11: 120.8
C9-C11-C12: 121.0
C11-C12-C6: 120.9

## C=CC[P@@H]CC1CC1

bond: length (Å)
C1=C2: 1.333
C2-C3: 1.490
C3-P4: 1.860
P4-C5: 1.849
C5-C6: 1.507
C6-C7: 1.504
C7-C8: 1.505
C8-C6: 1.501
C1-H9: 1.083
C1-H10: 1.080
C2-H11: 1.085
C3-H12: 1.092
C3-H13: 1.091
P4-H14: 1.416
C5-H15: 1.093
C5-H16: 1.093
C6-H17: 1.082
C7-H18: 1.080
C7-H19: 1.079
C8-H20: 1.079
C8-H21: 1.080

angle: value (degrees)
C1-C2-C3: 125.1
C2-C3-P4: 114.7
C3-P4-C5: 102.0
P4-C5-C6: 111.4
C5-C6-C7: 119.8
C5-C6-C8: 119.6
C7-C6-C8: 60.1
C6-C7-C8: 59.8
C7-C8-C6: 60.0

## C=CC[P@@H]CCC(=O)O

bond: length (Å)
C1=C2: 1.333
C2-C3: 1.491
C3-P4: 1.859
P4-C5: 1.845
C5-C6: 1.519
C6-C7: 1.504
C7=O8: 1.202
C7-O9: 1.350
C1-H10: 1.082
C1-H11: 1.080
C2-H12: 1.085
C3-H13: 1.092
C3-H14: 1.091
P4-H15: 1.417
C5-H16: 1.091
C5-H17: 1.089
C6-H18: 1.092
C6-H19: 1.091
O9-H20: 0.965

angle: value (degrees)
C1-C2-C3: 124.6
C2-C3-P4: 114.6
C3-P4-C5: 100.3
P4-C5-C6: 111.1
C5-C6-C7: 112.3
C6-C7-O8: 126.0
C6-C7-O9: 111.4
O8-C7-O9: 122.5

## C=CC[P@@H]CCCO

bond: length (Å)
C1=C2: 1.334
C2-C3: 1.490
C3-P4: 1.861
P4-C5: 1.844
C5-C6: 1.524
C6-C7: 1.519
C7-O8: 1.420
C1-H9: 1.080
C1-H10: 1.083
C2-H11: 1.085
C3-H12: 1.091
C3-H13: 1.092
P4-H14: 1.415
C5-H15: 1.091
C5-H16: 1.091
C6-H17: 1.095
C6-H18: 1.093
C7-H19: 1.089
C7-H20: 1.093
O8-H21: 0.959

angle: value (degrees)
C1-C2-C3: 124.7
C2-C3-P4: 114.6
C3-P4-C5: 101.4
P4-C5-C6: 111.6
C5-C6-C7: 112.4
C6-C7-O8: 112.8

## C=CC[P@@H]CCl

bond: length (Å)
C1=C2: 1.333
C2-C3: 1.495
C3-P4: 1.852
P4-C5: 1.839
C5-Cl6: 1.791
C1-H7: 1.080
C1-H8: 1.082
C2-H9: 1.084
C3-H10: 1.089
C3-H11: 1.091
P4-H12: 1.412
C5-H13: 1.086
C5-H14: 1.087

angle: value (degrees)
C1-C2-C3: 123.8
C2-C3-P4: 109.6
C3-P4-C5: 100.1
P4-C5-Cl6: 116.1